Bond dissociation enthalpies (computed, isolated molecules, 298.15 K, machine-learned potential, ±0.5 kcal/mol)

CS(=O)(=O)c1cnccc1CO:

bond	radicals formed	bond dissociation enthalpy (kcal/mol)
C-H	CS(=O)(=O)c1cnc[c]c1CO + hydrogen atom ([H])	113.8
C-H	CS(=O)(=O)c1cn[c]cc1CO + hydrogen atom ([H])	107.9
C-H	CS(=O)(=O)c1[c]nccc1CO + hydrogen atom ([H])	107.8
O-H	CS(=O)(=O)c1cnccc1C[O] + hydrogen atom ([H])	107.0
C-H	[CH2]S(=O)(=O)c1cnccc1CO + hydrogen atom ([H])	104.2
C-C	CS(=O)(=O)c1[c]ccnc1 + [CH2]O	101.7
C-O	[CH2]c1ccncc1S(C)(=O)=O + hydroxyl radical ([OH])	84.0
C-H	CS(=O)(=O)c1cnccc1[CH]O + hydrogen atom ([H])	83.1
C-S	C[S](=O)=O + OCc1[c]cncc1	83.0
C-S	methyl radical ([CH3]) + O=[S](=O)c1cnccc1CO	72.5

CS(=O)(=O)c1cnccc1Cc1ccccc1:

bond	radicals formed	bond dissociation enthalpy (kcal/mol)
C-H	CS(=O)(=O)c1cnc[c]c1Cc1ccccc1 + hydrogen atom ([H])	113.3
C-H	CS(=O)(=O)c1cnccc1Cc1cc[c]cc1 + hydrogen atom ([H])	113.0
C-H	CS(=O)(=O)c1cnccc1Cc1c[c]ccc1 + hydrogen atom ([H])	112.7
C-H	CS(=O)(=O)c1cnccc1Cc1[c]cccc1 + hydrogen atom ([H])	112.6
C-H	CS(=O)(=O)c1[c]nccc1Cc1ccccc1 + hydrogen atom ([H])	109.0
C-H	CS(=O)(=O)c1cn[c]cc1Cc1ccccc1 + hydrogen atom ([H])	107.7
C-H	[CH2]S(=O)(=O)c1cnccc1Cc1ccccc1 + hydrogen atom ([H])	104.0
C-C	CS(=O)(=O)c1[c]ccnc1 + benzyl radical ([CH2]c1ccccc1)	93.6
C-C	[CH2]c1ccncc1S(C)(=O)=O + phenyl radical ([c]1ccccc1)	93.6
C-H	CS(=O)(=O)c1cnccc1[CH]c1ccccc1 + hydrogen atom ([H])	84.9
C-S	C[S](=O)=O + [c]1cnccc1Cc1ccccc1	83.0
C-S	methyl radical ([CH3]) + O=[S](=O)c1cnccc1Cc1ccccc1	72.7

CS(=O)(=O)c1cnccc1O:

bond	radicals formed	bond dissociation enthalpy (kcal/mol)
C-O	CS(=O)(=O)c1[c]ccnc1 + hydroxyl radical ([OH])	119.0
C-H	CS(=O)(=O)c1cnc[c]c1O + hydrogen atom ([H])	115.7
C-H	CS(=O)(=O)c1cn[c]cc1O + hydrogen atom ([H])	108.2
C-H	CS(=O)(=O)c1[c]nccc1O + hydrogen atom ([H])	107.7
C-H	[CH2]S(=O)(=O)c1cnccc1O + hydrogen atom ([H])	104.4
O-H	CS(=O)(=O)c1cnccc1[O] + hydrogen atom ([H])	101.7
C-S	C[S](=O)=O + Oc1[c]cncc1	87.2
C-S	methyl radical ([CH3]) + O=[S](=O)c1cnccc1O	73.5

CS(=O)(=O)c1cnccc1S:

bond	radicals formed	bond dissociation enthalpy (kcal/mol)
C-H	CS(=O)(=O)c1cnc[c]c1S + hydrogen atom ([H])	114.2
C-H	CS(=O)(=O)c1[c]nccc1S + hydrogen atom ([H])	109.0
C-H	CS(=O)(=O)c1cn[c]cc1S + hydrogen atom ([H])	108.0
C-H	[CH2]S(=O)(=O)c1cnccc1S + hydrogen atom ([H])	104.7
C-S	CS(=O)(=O)c1[c]ccnc1 + sulfanyl radical ([SH])	90.0
S-H	CS(=O)(=O)c1cnccc1[S] + hydrogen atom ([H])	87.5
C-S	C[S](=O)=O + Sc1[c]cncc1	82.5
C-S	methyl radical ([CH3]) + O=[S](=O)c1cnccc1S	73.6

CS(=O)(=O)c1cnccc1[N+](=O)[O-]:

bond	radicals formed	bond dissociation enthalpy (kcal/mol)
C-H	CS(=O)(=O)c1cnc[c]c1[N+](=O)[O-] + hydrogen atom ([H])	116.1
C-H	CS(=O)(=O)c1[c]nccc1[N+](=O)[O-] + hydrogen atom ([H])	109.9
C-H	CS(=O)(=O)c1cn[c]cc1[N+](=O)[O-] + hydrogen atom ([H])	108.6
C-H	[CH2]S(=O)(=O)c1cnccc1[N+](=O)[O-] + hydrogen atom ([H])	104.3
C-S	C[S](=O)=O + O=[N+]([O-])c1[c]cncc1	78.0
C-S	methyl radical ([CH3]) + O=[N+]([O-])c1ccncc1[S](=O)=O	73.1
C-N	CS(=O)(=O)c1[c]ccnc1 + O=[N+][O-]	65.4

CSc1ccncc1Br:

bond	radicals formed	bond dissociation enthalpy (kcal/mol)
C-H	CSc1[c]cncc1Br + hydrogen atom ([H])	113.5
C-H	CSc1ccn[c]c1Br + hydrogen atom ([H])	108.3
C-H	CSc1c[c]ncc1Br + hydrogen atom ([H])	108.2
C-H	[CH2]Sc1ccncc1Br + hydrogen atom ([H])	95.3
C-S	C[S] + Brc1[c]ccnc1	85.4
C-Br	CSc1[c]cncc1 + bromine atom ([Br])	78.5
C-S	methyl radical ([CH3]) + [S]c1ccncc1Br	70.0

CSc1ccncc1C#N:

bond	radicals formed	bond dissociation enthalpy (kcal/mol)
C-C	CSc1[c]cncc1 + [C]#N	130.5
C-H	CSc1[c]cncc1C#N + hydrogen atom ([H])	114.5
C-H	CSc1ccn[c]c1C#N + hydrogen atom ([H])	108.3
C-H	CSc1c[c]ncc1C#N + hydrogen atom ([H])	108.2
C-H	[CH2]Sc1ccncc1C#N + hydrogen atom ([H])	95.5
C-S	C[S] + N#Cc1[c]ccnc1	86.9
C-S	methyl radical ([CH3]) + N#Cc1cnccc1[S]	71.6

CSc1ccncc1C(=O)O:

bond	radicals formed	bond dissociation enthalpy (kcal/mol)
C-H	CSc1[c]cncc1C(=O)O + hydrogen atom ([H])	114.0
C-H	CSc1c[c]ncc1C(=O)O + hydrogen atom ([H])	107.6
C-H	CSc1ccn[c]c1C(=O)O + hydrogen atom ([H])	107.3
C-O	CSc1ccncc1[C]=O + hydroxyl radical ([OH])	103.8
O-H	CSc1ccncc1C([O])=O + hydrogen atom ([H])	101.3
C-C	CSc1[c]cncc1 + O=[C]O	100.1
C-H	[CH2]Sc1ccncc1C(=O)O + hydrogen atom ([H])	92.5
C-S	C[S] + O=C(O)c1[c]ccnc1	82.3
C-S	methyl radical ([CH3]) + O=C(O)c1cnccc1[S]	66.6